Computed deprotonation enthalpies (gas phase, 298.15 K, machine-learned potential, ±0.6 kcal/mol)

NC(=O)c1cccc(C(=O)NCC(F)(F)F)c1

ion formed: atom, deprotonation enthalpy (kcal/mol)
NC(=O)c1cccc(C(=O)[N-]CC(F)(F)F)c1: N, 335.4
[NH-]C(=O)c1cccc(C(=O)NCC(F)(F)F)c1: N, 345.2

CN(C)N1CC(Cc2ccccc2)CC1=O

CN(C)N1CC(Cc2ccccc2)[CH-]C1=O: C, 368.1

C=C(O)C[N+](=O)[O-]

C=C(O)[CH-][N+](=O)[O-]: C, 332.0
C=C([O-])C[N+](=O)[O-]: O, 342.0

C=CC(CCO)OC=COC(C)=O

C=CC(CCO)OC=COC([CH2-])=O: C, 358.5
C=CC(CC[O-])OC=COC(C)=O: O, 364.8